Conformers (computed, isolated molecules, atoms numbered as in the SMILES, hydrogens last, ±0.1 kcal/mol):

CC(=O)OC[C@H](N)S(C)(=O)=O:

{"conformer": "1", "shape": "C1-C2-O4-C5 178°; C2-O4-C5-C6 -91°; O4-C5-C6-N7 50°; C5-C6-N7-H18 168°; C5-C6-S8-C9 67°", "energy_above_the_lowest_kcal_per_mol": 0.00}
{"conformer": "2", "shape": "C1-C2-O4-C5 -179°; C2-O4-C5-C6 -79°; O4-C5-C6-N7 -80°; C5-C6-N7-H18 -61°; C5-C6-S8-C9 -73°", "energy_above_the_lowest_kcal_per_mol": 0.34}
{"conformer": "3", "shape": "C1-C2-O4-C5 171°; C2-O4-C5-C6 -105°; O4-C5-C6-N7 -170°; C5-C6-N7-H18 -178°; C5-C6-S8-C9 59°", "energy_above_the_lowest_kcal_per_mol": 0.36}
{"conformer": "4", "shape": "C1-C2-O4-C5 178°; C2-O4-C5-C6 79°; O4-C5-C6-N7 -179°; C5-C6-N7-H18 -64°; C5-C6-S8-C9 -69°", "energy_above_the_lowest_kcal_per_mol": 0.50}
{"conformer": "5", "shape": "C1-C2-O4-C5 -177°; C2-O4-C5-C6 92°; O4-C5-C6-N7 -56°; C5-C6-N7-H18 -47°; C5-C6-S8-C9 63°", "energy_above_the_lowest_kcal_per_mol": 0.85}

CC(=O)OC[C@H](N)[N+](=O)[O-]:

{"conformer": "1", "shape": "C1-C2-O4-C5 -176°; C2-O4-C5-C6 74°; O4-C5-C6-N7 167°; C5-C6-N7-H17 171°; C5-C6-N8-O9 -98°", "energy_above_the_lowest_kcal_per_mol": 0.00}
{"conformer": "2", "shape": "C1-C2-O4-C5 -179°; C2-O4-C5-C6 180°; O4-C5-C6-N7 58°; C5-C6-N7-H17 -57°; C5-C6-N8-O9 -60°", "energy_above_the_lowest_kcal_per_mol": 0.09}
{"conformer": "3", "shape": "C1-C2-O4-C5 -178°; C2-O4-C5-C6 94°; O4-C5-C6-N7 -60°; C5-C6-N7-H17 -51°; C5-C6-N8-O9 109°", "energy_above_the_lowest_kcal_per_mol": 0.94}
{"conformer": "4", "shape": "C1-C2-O4-C5 -174°; C2-O4-C5-C6 104°; O4-C5-C6-N7 53°; C5-C6-N7-H17 -56°; C5-C6-N8-O9 -83°", "energy_above_the_lowest_kcal_per_mol": 1.00}
{"conformer": "5", "shape": "C1-C2-O4-C5 179°; C2-O4-C5-C6 -175°; O4-C5-C6-N7 176°; C5-C6-N7-H17 -64°; C5-C6-N8-O9 67°", "energy_above_the_lowest_kcal_per_mol": 1.23}

18
CC(=O)OC[C@H](N)[N+](=O)[O-] conformer 1, 0.00 kcal/mol
C -2.282 1.848 -0.296
C -1.183 1.194 0.477
O -1.260 0.749 1.591
O -0.046 1.138 -0.260
C 1.039 0.447 0.348
C 0.841 -1.062 0.331
N 2.055 -1.704 0.669
N 0.341 -1.411 -1.078
O -0.861 -1.557 -1.224
O 1.180 -1.482 -1.961
H -1.940 2.794 -0.708
H -2.553 1.199 -1.127
H -3.139 1.998 0.350
H 1.172 0.757 1.381
H 1.915 0.703 -0.243
H 0.027 -1.361 0.983
H 1.938 -2.695 0.811
H 2.756 -1.555 -0.044

18
CC(=O)OC[C@H](N)[N+](=O)[O-] conformer 2, 0.09 kcal/mol
C -0.536 -1.839 2.209
C 0.189 -1.698 0.907
O 0.826 -2.550 0.350
O 0.046 -0.448 0.406
C 0.694 -0.235 -0.850
C 0.415 1.200 -1.229
N 0.875 2.109 -0.255
N -1.111 1.301 -1.500
O -1.542 0.596 -2.397
O -1.764 2.072 -0.824
H -0.084 -1.179 2.948
H -1.574 -1.540 2.088
H -0.473 -2.867 2.545
H 1.768 -0.378 -0.748
H 0.302 -0.920 -1.595
H 0.845 1.408 -2.206
H 0.465 1.907 0.646
H 0.658 3.064 -0.496

18
CC(=O)OC[C@H](N)[N+](=O)[O-] conformer 3, 0.94 kcal/mol
C 2.433 1.787 -0.450
C 1.164 1.063 -0.768
O 0.931 0.460 -1.782
O 0.280 1.186 0.251
C -0.955 0.502 0.089
C -0.872 -0.873 0.741
N 0.145 -1.670 0.191
N -2.300 -1.452 0.577
O -2.464 -2.363 -0.212
O -3.169 -0.927 1.255
H 3.127 1.677 -1.275
H 2.220 2.839 -0.275
H 2.862 1.379 0.462
H -1.714 1.097 0.585
H -1.189 0.396 -0.970
H -0.768 -0.784 1.820
H 0.102 -1.716 -0.817
H 0.166 -2.600 0.578

18
CC(=O)OC[C@H](N)[N+](=O)[O-] conformer 4, 1.00 kcal/mol
C 0.157 1.937 1.931
C 0.038 0.488 1.579
O -0.701 -0.305 2.090
O 0.884 0.176 0.557
C 0.774 -1.145 0.028
C 0.054 -1.089 -1.306
N 0.665 -0.171 -2.185
N -1.421 -0.757 -0.989
O -2.134 -1.695 -0.681
O -1.762 0.414 -1.046
H -0.287 2.108 2.906
H 1.196 2.254 1.915
H -0.387 2.512 1.183
H 1.786 -1.500 -0.145
H 0.248 -1.790 0.727
H -0.006 -2.086 -1.735
H 0.719 0.746 -1.764
H 0.176 -0.098 -3.065

CC(=O)OC[C@H](N)c1ccc(C#N)cc1:

{"conformer": "1", "shape": "C1-C2-O4-C5 -180°; C2-O4-C5-C6 -84°; O4-C5-C6-N7 -62°; C5-C6-N7-H22 53°; C5-C6-C8-C9 89°", "energy_above_the_lowest_kcal_per_mol": 0.00}
{"conformer": "2", "shape": "C1-C2-O4-C5 180°; C2-O4-C5-C6 179°; O4-C5-C6-N7 -62°; C5-C6-N7-H22 58°; C5-C6-C8-C9 -97°", "energy_above_the_lowest_kcal_per_mol": 0.50}
{"conformer": "3", "shape": "C1-C2-O4-C5 180°; C2-O4-C5-C6 81°; O4-C5-C6-N7 180°; C5-C6-N7-H22 66°; C5-C6-C8-C9 -100°", "energy_above_the_lowest_kcal_per_mol": 0.92}
{"conformer": "4", "shape": "C1-C2-O4-C5 176°; C2-O4-C5-C6 -95°; O4-C5-C6-N7 57°; C5-C6-N7-H22 48°; C5-C6-C8-C9 -88°", "energy_above_the_lowest_kcal_per_mol": 1.05}
{"conformer": "5", "shape": "C1-C2-O4-C5 -175°; C2-O4-C5-C6 94°; O4-C5-C6-N7 -55°; C5-C6-N7-H22 -172°; C5-C6-C8-C9 -100°", "energy_above_the_lowest_kcal_per_mol": 1.57}

CC(=O)OC[C@H](N)c1ccc(C(F)(F)F)cc1:

{"conformer": "1", "shape": "C1-C2-O4-C5 -180°; C2-O4-C5-C6 -84°; O4-C5-C6-N7 -62°; C5-C6-N7-H24 172°; C5-C6-C8-C9 88°", "energy_above_the_lowest_kcal_per_mol": 0.00}
{"conformer": "2", "shape": "C1-C2-O4-C5 -180°; C2-O4-C5-C6 175°; O4-C5-C6-N7 -62°; C5-C6-N7-H24 177°; C5-C6-C8-C9 80°", "energy_above_the_lowest_kcal_per_mol": 0.42}
{"conformer": "3", "shape": "C1-C2-O4-C5 180°; C2-O4-C5-C6 81°; O4-C5-C6-N7 -180°; C5-C6-N7-H24 -175°; C5-C6-C8-C9 75°", "energy_above_the_lowest_kcal_per_mol": 0.90}
{"conformer": "4", "shape": "C1-C2-O4-C5 176°; C2-O4-C5-C6 -95°; O4-C5-C6-N7 58°; C5-C6-N7-H24 49°; C5-C6-C8-C9 88°", "energy_above_the_lowest_kcal_per_mol": 1.04}
{"conformer": "5", "shape": "C1-C2-O4-C5 -179°; C2-O4-C5-C6 -177°; O4-C5-C6-N7 -175°; C5-C6-N7-H24 -177°; C5-C6-C8-C9 -100°", "energy_above_the_lowest_kcal_per_mol": 1.58}